## Calculated electron affinities of radicals (gas phase, 298.15 K, ±2 kJ/mol)

radical: anion | electron affinity (kJ/mol)
CC(C)c1cc(C[NH])no1: CC(C)c1cc(C[NH-])no1 | 111.3
CC(C)c1cc(C[O])on1: CC(C)c1cc(C[O-])on1 | 235.1
CC(C)c1cc(C([NH])=O)on1: CC(C)c1cc(C([NH-])=O)on1 | 324.9
CC(C)c1cc(C([O])=O)no1: CC(C)c1cc(C(=O)[O-])no1 | 368.6